# Calculated bond strengths of CN=C(CCN)c1ccc(C#N)cc1 (gas phase, 298.15 K, machine-learned potential, ±2 kJ/mol)

bond: radicals formed | bond dissociation enthalpy (kJ/mol)
- C-N: [CH3] + [N]=C(CCN)c1ccc(C#N)cc1 | 309
- C-C: CN=[C]c1ccc(C#N)cc1 + [CH2]CN | 361
- C-C: [CH2]C(=NC)c1ccc(C#N)cc1 + [CH2]N | 307
- C-N: [CH2]CC(=NC)c1ccc(C#N)cc1 + [NH2] | 361
- C-C: CN=[C]CCN + N#Cc1cc[c]cc1 | 418
- C-C: CN=C(CCN)c1cc[c]cc1 + [C]#N | 559
- C-H: [CH2]N=C(CCN)c1ccc(C#N)cc1 + [H] | 346
- C-H: CN=C([CH]CN)c1ccc(C#N)cc1 + [H] | 378
- C-H: CN=C(C[CH]N)c1ccc(C#N)cc1 + [H] | 381
- N-H: CN=C(CC[NH])c1ccc(C#N)cc1 + [H] | 419
- C-H: CN=C(CCN)c1[c]cc(C#N)cc1 + [H] | 467
- C-H: CN=C(CCN)c1c[c]c(C#N)cc1 + [H] | 478